Enthalpies of homolysis, computed (gas phase, 298.15 K, some bonds left out, ±1.8 kJ/mol)

SBCC1CC1

| bond | radicals formed | enthalpy of homolysis (kJ/mol) |
| --- | --- | --- |
| B-S | [SH] (sulfanyl radical) + [BH]CC1CC1 | 466.1 |
| C-H | SBCC1[CH]C1 + [H] (hydrogen atom) | 448.6 |
| C-H | SBC[C]1CC1 + [H] (hydrogen atom) | 440.3 |
| B-H | S[B]CC1CC1 + [H] (hydrogen atom) | 433.9 |
| C-B | [BH]S + [CH2]C1CC1 | 404.9 |
| C-C | [CH2]BS + [CH]1CC1 | 374.3 |
| C-H | SB[CH]C1CC1 + [H] (hydrogen atom) | 357.4 |
| S-H | [S]BCC1CC1 + [H] (hydrogen atom) | 351.3 |

[SiH3]BCCCl

| bond | radicals formed | enthalpy of homolysis (kJ/mol) |
| --- | --- | --- |
| B-H | [SiH3][B]CCCl + [H] (hydrogen atom) | 419.8 |
| C-H | [SiH3]BC[CH]Cl + [H] (hydrogen atom) | 382.9 |
| C-H | [SiH3]B[CH]CCl + [H] (hydrogen atom) | 380.1 |
| B-Si | [SiH3] + [BH]CCCl | 359.4 |
| Si-H | [SiH2]BCCCl + [H] (hydrogen atom) | 338.8 |
| C-C | [CH2]B[SiH3] + [CH2]Cl | 333.1 |

C1=CC2CC=CC2=C1

| bond | radicals formed | enthalpy of homolysis (kJ/mol) |
| --- | --- | --- |
| C-H | [C]1=C2C=CCC2C=C1 + [H] (hydrogen atom) | 482.4 |
| C-H | [C]1=CC=C2C=CCC12 + [H] (hydrogen atom) | 482.1 |
| C-H | [C]1=CCC2C=CC=C12 + [H] (hydrogen atom) | 479.9 |
| C-H | [C]1=CC2CC=CC2=C1 + [H] (hydrogen atom) | 479.2 |
| C-H | [C]1=CC2=CC=CC2C1 + [H] (hydrogen atom) | 475.8 |
| C-H | [CH]1C=CC2=CC=CC12 + [H] (hydrogen atom) | 336.2 |
| C-H | C1=C[C]2CC=CC2=C1 + [H] (hydrogen atom) | 303.8 |

NC1C=CC2=CC=CC21

| bond | radicals formed | enthalpy of homolysis (kJ/mol) |
| --- | --- | --- |
| C-H | NC1C=CC2=[C]C=CC21 + [H] (hydrogen atom) | 482.3 |
| C-H | NC1C=CC2=CC=[C]C21 + [H] (hydrogen atom) | 482.2 |
| C-H | NC1C=CC2=C[C]=CC21 + [H] (hydrogen atom) | 478.9 |
| C-H | NC1[C]=CC2=CC=CC21 + [H] (hydrogen atom) | 477.2 |
| C-H | NC1C=[C]C2=CC=CC21 + [H] (hydrogen atom) | 475.8 |
| N-H | [NH]C1C=CC2=CC=CC21 + [H] (hydrogen atom) | 422.0 |
| C-H | N[C]1C=CC2=CC=CC12 + [H] (hydrogen atom) | 314.0 |
| C-H | NC1C=CC2=CC=C[C]21 + [H] (hydrogen atom) | 312.3 |
| C-N | [NH2] (amino radical) + [CH]1C=CC2=CC=CC12 | 282.6 |

SC1C=CC2=CC=CC21

| bond | radicals formed | enthalpy of homolysis (kJ/mol) |
| --- | --- | --- |
| C-H | SC1C=CC2=CC=[C]C21 + [H] (hydrogen atom) | 485.4 |
| C-H | SC1C=CC2=[C]C=CC21 + [H] (hydrogen atom) | 482.4 |
| C-H | SC1[C]=CC2=CC=CC21 + [H] (hydrogen atom) | 481.3 |
| C-H | SC1C=CC2=C[C]=CC21 + [H] (hydrogen atom) | 480.5 |
| C-H | SC1C=[C]C2=CC=CC21 + [H] (hydrogen atom) | 479.4 |
| S-H | [S]C1C=CC2=CC=CC21 + [H] (hydrogen atom) | 366.5 |
| C-H | S[C]1C=CC2=CC=CC12 + [H] (hydrogen atom) | 325.1 |
| C-H | SC1C=CC2=CC=C[C]21 + [H] (hydrogen atom) | 308.1 |
| C-S | [SH] (sulfanyl radical) + [CH]1C=CC2=CC=CC12 | 233.2 |

BrC1C2CC12

| bond | radicals formed | enthalpy of homolysis (kJ/mol) |
| --- | --- | --- |
| C-H | BrC1[C]2CC21 + [H] (hydrogen atom) | 469.9 |
| C-H | BrC1C2[CH]C12 + [H] (hydrogen atom) | 429.2 |
| C-H | Br[C]1C2CC12 + [H] (hydrogen atom) | 422.5 |
| C-Br | [Br] (bromine atom) + [CH]1C2CC12 | 303.8 |